Enthalpies of isomers (calculated, isolated molecules, 298.15 K):

**C3H2FNO (±1.2 kJ/mol)**

| isomer | relative enthalpy (kJ/mol) |
| --- | --- |
| Fc1ncco1 | 0 |
| Fc1cocn1 | 9 |
| Fc1ccno1 | 104 |

**C4H7F3N2O (±1.9 kJ/mol)**

| isomer | relative enthalpy (kJ/mol) |
| --- | --- |
| NCNC(=O)CC(F)(F)F | 0 |
| NC(=O)CNCC(F)(F)F | 8 |
| N[C@@]1(C(F)(F)F)CNCO1 | 79 |
| FC(F)(F)O[C@@H]1CCNN1 | 150 |
| NC/C(CC(F)(F)F)=N/O | 192 |

**C7H7Br (±0.8 kJ/mol)**

| isomer | relative enthalpy (kJ/mol) |
| --- | --- |
| C#C[C@@H]1C[C@@H]1/C=C\Br | 0 |
| C#C[C@@H]1C[C@H]1/C=C/Br | 6 |
| C#C[C@@H]1C[C@H]1/C=C\Br | 7 |
| C#C[C@@H]1C[C@@H]1/C=C/Br | 8 |

**C12H14FN3 (±1.1 kJ/mol)**

| isomer | relative enthalpy (kJ/mol) |
| --- | --- |
| CC[C@@H]1c2cnncc2C[C@@H](CF)[C@H]1C#N | 0 |
| CC[C@@H]1c2cnncc2C[C@H](CF)[C@@H]1C#N | 0 |
| CC[C@@H]1c2cnncc2C[C@H](CF)[C@H]1C#N | 2 |
| CC[C@@H]1c2cnncc2C[C@@H](CF)[C@@H]1C#N | 3 |

**C4H8O3 (±0.7 kJ/mol)**

| isomer | relative enthalpy (kJ/mol) |
| --- | --- |
| C[C@@H](OO)[C@@H]1CO1 | 0 |
| C[C@@H](OO)[C@H]1CO1 | 6 |

**C13H21N3OS (±1.2 kJ/mol)**

| isomer | relative enthalpy (kJ/mol) |
| --- | --- |
| CCc1n[nH]c2c1[C@@H](CCC[C@H]1NCCS1)CO2 | 0 |
| CCc1n[nH]c2c1[C@@H](CCC[C@@H]1NCCS1)CO2 | 2 |

**C7H10Si (±1.5 kJ/mol)**

| isomer | relative enthalpy (kJ/mol) |
| --- | --- |
| C[SiH2]c1ccccc1 | 0 |
| [SiH3]Cc1ccccc1 | 30 |
| [SiH3][C@@H]1[C@H]2C=CC=C[C@@H]12 | 183 |
| CC#C[C@@H]1C=C([SiH3])C1 | 340 |

**C9H18N2O (±0.9 kJ/mol)**

| isomer | relative enthalpy (kJ/mol) |
| --- | --- |
| CN(C)[C@@H]1C(=O)N[C@H]1C(C)(C)C | 0 |
| CN(C)[C@@H]1C(=O)N[C@@H]1C(C)(C)C | 16 |